**Conformers, calculated (gas phase, atoms numbered as in the SMILES, hydrogens last, from a machine-learned potential, ±0.4 kJ/mol)**

CN(C)c1ncccc1-c1ccc([N+](=O)[O-])cc1

| conformer | shape | energy above the lowest (kJ/mol) |
| --- | --- | --- |
| 1 | C1-N2-C4-N5 -124°; C8-C9-C10-C11 49°; C12-C13-N14-O15 0° | 0.00 |
| 2 | C1-N2-C4-N5 133°; C8-C9-C10-C11 -52°; C12-C13-N14-O15 -179° | 5.50 |

N#Cc1ccc(NC(=O)NBr)cc1

| conformer | shape | energy above the lowest (kJ/mol) |
| --- | --- | --- |
| 1 | C5-C6-N7-C8 -7°; C6-N7-C8-O9 1°; N7-C8-N10-Br11 33° | 0.00 |
| 2 | C5-C6-N7-C8 11°; C6-N7-C8-O9 1°; N7-C8-N10-Br11 170° | 12.79 |
| 3 | C5-C6-N7-C8 21°; C6-N7-C8-O9 -157°; N7-C8-N10-Br11 53° | 16.23 |
| 4 | C5-C6-N7-C8 -147°; C6-N7-C8-O9 -176°; N7-C8-N10-Br11 165° | 18.66 |

C#CCOC(=O)OCc1ccc(F)cc1

| conformer | shape | energy above the lowest (kJ/mol) |
| --- | --- | --- |
| 1 | C2-C3-O4-C5 80°; C3-O4-C5-O6 4°; O4-C5-O7-C8 178°; C5-O7-C8-C9 -83°; O7-C8-C9-C10 98° | 0.00 |
| 2 | C2-C3-O4-C5 -81°; C3-O4-C5-O6 -3°; O4-C5-O7-C8 176°; C5-O7-C8-C9 -82°; O7-C8-C9-C10 -81° | 0.05 |
| 3 | C2-C3-O4-C5 180°; C3-O4-C5-O6 0°; O4-C5-O7-C8 -176°; C5-O7-C8-C9 82°; O7-C8-C9-C10 78° | 0.69 |
| 4 | C2-C3-O4-C5 -81°; C3-O4-C5-O6 -4°; O4-C5-O7-C8 178°; C5-O7-C8-C9 179°; O7-C8-C9-C10 46° | 4.89 |
| 5 | C2-C3-O4-C5 -180°; C3-O4-C5-O6 -1°; O4-C5-O7-C8 179°; C5-O7-C8-C9 180°; O7-C8-C9-C10 49° | 5.35 |